**Bond dissociation enthalpy by substituent, calculated (isolated molecules, 298.15 K, ±0.03 eV)**

substituent: molecule; product; bond dissociation enthalpy (eV)
acetyl: CC(=O)c1cncc(-c2ccccc2)c1; CC(=O)c1cn[c]c(-c2ccccc2)c1 + [H]; 4.631
carboxy: O=C(O)c1cncc(-c2ccccc2)c1; O=C(O)c1cn[c]c(-c2ccccc2)c1 + [H]; 4.632
formyl: O=Cc1cncc(-c2ccccc2)c1; O=Cc1cn[c]c(-c2ccccc2)c1 + [H]; 4.641
ethynyl: C#Cc1cncc(-c2ccccc2)c1; C#Cc1cn[c]c(-c2ccccc2)c1 + [H]; 4.643
nitro: O=[N+]([O-])c1cncc(-c2ccccc2)c1; O=[N+]([O-])c1cn[c]c(-c2ccccc2)c1 + [H]; 4.662
dimethylamino: CN(C)c1cncc(-c2ccccc2)c1; CN(C)c1cn[c]c(-c2ccccc2)c1 + [H]; 4.668
amino: Nc1cncc(-c2ccccc2)c1; Nc1cn[c]c(-c2ccccc2)c1 + [H]; 4.669
hydroxy: Oc1cncc(-c2ccccc2)c1; Oc1cn[c]c(-c2ccccc2)c1 + [H]; 4.670